Tautomers, computed (isolated molecules, 298.15 K, ±0.3 to 0.7 kcal/mol):

tautomer A: tautomer B; ΔH (A to B) (kcal/mol); ΔG (A to B) (kcal/mol); B at equilibrium (%)
CC(=O)N=c1cccc(CN)[nH]1: CC(=O)Nc1cccc(CN)n1; -7.9; -8.4; >99
CC(O)=Nc1cccc(CN)n1: CC(=O)Nc1cccc(CN)n1; -6.4; -7.2; >99
C=C(O)N=c1cccc(CN)[nH]1: CC(=O)Nc1cccc(CN)n1; -32.8; -33.8; >99
C=C(O)Nc1cccc(CN)n1: CC(=O)Nc1cccc(CN)n1; -21.1; -21.9; >99
COCC=C(O)OC: COCCC(=O)OC; -23.4; -24.3; >99
Clc1cnc[nH]1: Clc1c[nH]cn1; -1.9; -1.8; 95
C=CCc1nc(O)[nH]c1O: C=CCC1NC(=O)NC1=O; -30.1; -30.3; >99
C=CCc1[nH]c(=O)[nH]c1O: C=CCC1NC(=O)NC1=O; -22.4; -21.8; >99
C=CCC1N=C(O)NC1=O: C=CCC1NC(=O)NC1=O; -16.0; -16.1; >99
C=CCC1NC(=O)N=C1O: C=CCC1NC(=O)NC1=O; -16.2; -16.3; >99
C#Cc1cccc(S(=O)(=O)NC=C(N)O)c1: C#Cc1cccc(S(=O)(=O)NCC(N)=O)c1; -18.7; -19.1; >99
C#Cc1cccc(S(=O)(=O)NCC(=N)O)c1: C#Cc1cccc(S(=O)(=O)NCC(N)=O)c1; -13.5; -13.6; >99
N=C(O)c1ncccc1C(F)(F)F: NC(=O)c1ncccc1C(F)(F)F; -12.2; -12.6; >99